## Enthalpies of isomers, calculated (gas phase, 298.15 K, ±1.3 kJ/mol)

### C9H13F3N4O3

{"isomer": "N[C@@]1(OC(F)(F)F)CC[C@H](OCn2ccnn2)CO1", "relative_enthalpy_kj_per_mol": 0.0}
{"isomer": "N[C@@]1(OC(F)(F)F)CC[C@@H](OCn2ccnn2)CO1", "relative_enthalpy_kj_per_mol": 10.2}

### C9H12N2O4S

{"isomer": "COc1cnoc1/C(=C/N)OC(=O)CSC", "relative_enthalpy_kj_per_mol": 0.0}
{"isomer": "COc1cnoc1/C(=C\\N)OC(=O)CSC", "relative_enthalpy_kj_per_mol": 5.4}

### C14H22N4O5S

{"isomer": "CS(=O)(=O)[C@@H]1NCO[C@@H]2CC[C@@H](O[C@@H](C(N)=O)c3ccc[nH]3)N[C@@H]12", "relative_enthalpy_kj_per_mol": 0.0}
{"isomer": "CS(=O)(=O)[C@@H]1NCO[C@@H]2CC[C@H](O[C@H](C(N)=O)c3ccc[nH]3)N[C@@H]12", "relative_enthalpy_kj_per_mol": 6.3}
{"isomer": "CS(=O)(=O)[C@@H]1NCO[C@@H]2CC[C@@H](O[C@@H](C(N)=O)c3ccc[nH]3)N[C@H]12", "relative_enthalpy_kj_per_mol": 11.2}
{"isomer": "CS(=O)(=O)[C@@H]1NCO[C@@H]2CC[C@@H](O[C@H](C(N)=O)c3ccc[nH]3)N[C@H]12", "relative_enthalpy_kj_per_mol": 20.5}

### C8H18NPS

{"isomer": "C[C@@H]1CCS[C@@]1(C)NP(C)C", "relative_enthalpy_kj_per_mol": 0.0}
{"isomer": "CSC[P@@](C)[C@@H]1CCCNC1", "relative_enthalpy_kj_per_mol": 77.5}